# Electron affinities of radicals (calculated, isolated molecules, 298.15 K, ±2 kJ/mol)

radical	anion	electron affinity (kJ/mol)
CCC1=CC=C(SC)[N]1	CCc1ccc(SC)[n-]1	200.4